Computed conformers (isolated molecules, atoms numbered as in the SMILES, hydrogens last, machine-learned potential, ±0.4 kJ/mol)

**O=C1[C@@H](CCl)CC[C@H]1O**

conformer  shape                                                                  ΔE (kJ/mol)
1          C2-C3-C4-Cl5 -176°; C7-C8-O9-H18 137°; hydrogen bond O9-H···O1 2.23 Å  0.00
2          C2-C3-C4-Cl5 66°; C7-C8-O9-H18 132°; hydrogen bond O9-H···O1 2.21 Å    0.20
3          C2-C3-C4-Cl5 -79°; C7-C8-O9-H18 151°; hydrogen bond O9-H···O1 2.29 Å   12.18
4          C2-C3-C4-Cl5 -177°; C7-C8-O9-H18 45°                                   20.40

**FC(F)(F)O[SiH2]OCCc1ccccc1**

conformer  shape                                                                                          ΔE (kJ/mol)
1          F1-C2-O5-Si6 157°; C2-O5-Si6-O7 -80°; O5-Si6-O7-C8 100°; Si6-O7-C8-C9 100°; O7-C8-C9-C10 -63°  0.00
2          F1-C2-O5-Si6 -39°; C2-O5-Si6-O7 92°; O5-Si6-O7-C8 -82°; Si6-O7-C8-C9 134°; O7-C8-C9-C10 -66°   3.77
3          F1-C2-O5-Si6 153°; C2-O5-Si6-O7 -90°; O5-Si6-O7-C8 -76°; Si6-O7-C8-C9 138°; O7-C8-C9-C10 -67°  5.79
4          F1-C2-O5-Si6 88°; C2-O5-Si6-O7 79°; O5-Si6-O7-C8 59°; Si6-O7-C8-C9 -105°; O7-C8-C9-C10 -178°   6.12
5          F1-C2-O5-Si6 -38°; C2-O5-Si6-O7 -160°; O5-Si6-O7-C8 -68°; Si6-O7-C8-C9 98°; O7-C8-C9-C10 178°  9.93

**C#C/C(=C\C=C)C(=O)c1ccc([N+](=O)[O-])cc1**

conformer  shape                                                                        ΔE (kJ/mol)
1          C3-C4-C5-C6 180°; C2-C3-C7-O8 154°; C3-C7-C9-C10 151°; C11-C12-N13-O14 -2°   0.00
2          C3-C4-C5-C6 -180°; C2-C3-C7-O8 -23°; C3-C7-C9-C10 147°; C11-C12-N13-O14 1°   4.79
3          C3-C4-C5-C6 -14°; C2-C3-C7-O8 150°; C3-C7-C9-C10 -32°; C11-C12-N13-O14 179°  15.85
4          C3-C4-C5-C6 10°; C2-C3-C7-O8 151°; C3-C7-C9-C10 -33°; C11-C12-N13-O14 -180°  16.03

**CCc1ncc([C@@H](O)C#N)nc1/N=C/c1ccncc1**

conformer  shape                                                                                                                             ΔE (kJ/mol)
1          C1-C2-C3-N4 99°; C5-C6-C7-O8 139°; C6-C7-O8-H28 39°; N11-C12-N13-C14 -36°; N13-C14-C15-C16 178°; hydrogen bond O8-H···N11 2.21 Å  0.00
2          C1-C2-C3-N4 -97°; C5-C6-C7-O8 166°; C6-C7-O8-H28 22°; N11-C12-N13-C14 33°; N13-C14-C15-C16 1°; hydrogen bond O8-H···N11 2.03 Å    1.74
3          C1-C2-C3-N4 -6°; C5-C6-C7-O8 136°; C6-C7-O8-H28 41°; N11-C12-N13-C14 -35°; N13-C14-C15-C16 1°; hydrogen bond O8-H···N11 2.24 Å    2.24
4          C1-C2-C3-N4 96°; C5-C6-C7-O8 160°; C6-C7-O8-H28 28°; N11-C12-N13-C14 30°; N13-C14-C15-C16 179°; hydrogen bond O8-H···N11 2.07 Å   2.59
5          C1-C2-C3-N4 9°; C5-C6-C7-O8 164°; C6-C7-O8-H28 25°; N11-C12-N13-C14 35°; N13-C14-C15-C16 1°; hydrogen bond O8-H···N11 2.05 Å      4.18

**CC(C)c1ccc2c(C(=O)O)c[nH]c2c1**

conformer  shape                                                    ΔE (kJ/mol)
1          C1-C2-C4-C5 -62°; C7-C8-C9-O10 0°; C8-C9-O11-H25 -180°   0.00
2          C1-C2-C4-C5 62°; C7-C8-C9-O10 180°; C8-C9-O11-H25 -180°  1.70
3          C1-C2-C4-C5 -118°; C7-C8-C9-O10 164°; C8-C9-O11-H25 -7°  26.15
4          C1-C2-C4-C5 -62°; C7-C8-C9-O10 8°; C8-C9-O11-H25 6°      27.12

**CN(C)[C@@]1(C(=O)O)Cc2snnc2CN1**

conformer  shape                                                                                 ΔE (kJ/mol)
1          C1-N2-C4-C5 -69°; N2-C4-C5-O6 87°; C4-C5-O7-H22 -5°; hydrogen bond O7-H···N15 2.00 Å  0.00
2          C1-N2-C4-C5 -67°; N2-C4-C5-O6 147°; C4-C5-O7-H22 13°; hydrogen bond O7-H···N2 2.00 Å  0.84
3          C1-N2-C4-C5 -70°; N2-C4-C5-O6 82°; C4-C5-O7-H22 175°                                  2.19
4          C1-N2-C4-C5 -54°; N2-C4-C5-O6 119°; C4-C5-O7-H22 -178°                                2.67
5          C1-N2-C4-C5 -69°; N2-C4-C5-O6 137°; C4-C5-O7-H22 8°; hydrogen bond O7-H···N2 2.10 Å   8.80